## Calculated heats of reaction (isolated molecules, 298.15 K, from a machine-learned potential, ±0.6 kcal/mol)

reaction: heat of reaction (kcal/mol); ΔG (kcal/mol)
- COC(C)(O)OC + ClCl = COC(C)(O)OCCl + Cl: -31.0; -29.9